**Bond dissociation enthalpies, calculated (isolated molecules, 298.15 K, ±0.02 eV)**

**CCc1ccc2c(OC(C)=O)c[nH]c2c1**

bond: radicals formed | bond dissociation enthalpy (eV)
- C-O: CCc1ccc2c([O])c[nH]c2c1 + acetyl radical (C[C]=O) | 2.895
- C-C: methyl radical ([CH3]) + [CH2]c1ccc2c(OC(C)=O)c[nH]c2c1 | 3.323
- C-H: C[CH]c1ccc2c(OC(C)=O)c[nH]c2c1 + hydrogen atom ([H]) | 3.751
- N-H: CCc1ccc2c(c1)[N]C=C2OC(C)=O + hydrogen atom ([H]) | 3.820
- C-C: CCc1ccc2c(O[C]=O)c[nH]c2c1 + methyl radical ([CH3]) | 4.106
- C-H: [CH2]C(=O)Oc1c[nH]c2cc(CC)ccc12 + hydrogen atom ([H]) | 4.241
- C-H: [CH2]Cc1ccc2c(OC(C)=O)c[nH]c2c1 + hydrogen atom ([H]) | 4.403
- C-C: ethyl radical ([CH2]C) + CC(=O)Oc1c[nH]c2c[c]ccc12 | 4.434
- C-O: CCc1ccc2[c]c[nH]c2c1 + CC([O])=O | 4.547
- C-H: CCc1[c]cc2c(OC(C)=O)c[nH]c2c1 + hydrogen atom ([H]) | 4.901
- C-H: CCc1[c]c2[nH]cc(OC(C)=O)c2cc1 + hydrogen atom ([H]) | 4.927
- C-H: CCc1c[c]c2c(OC(C)=O)c[nH]c2c1 + hydrogen atom ([H]) | 4.927
- C-H: CCc1ccc2c(OC(C)=O)[c][nH]c2c1 + hydrogen atom ([H]) | 5.206

**Fc1nc(Cl)co1**

- C-Cl: Fc1n[c]co1 + chlorine atom ([Cl]) | 4.344
- C-H: Fc1nc(Cl)[c]o1 + hydrogen atom ([H]) | 5.380
- C-F: fluorine atom ([F]) + Clc1co[c]n1 | 5.695

**CC(=O)OC1CC(=O)NC1=O**

- C-O: CC([O])=O + O=C1[CH]CC(=O)N1 | 3.494
- C-H: CC(=O)O[C]1CC(=O)NC1=O + hydrogen atom ([H]) | 4.027
- C-H: CC(=O)OC1[CH]C(=O)NC1=O + hydrogen atom ([H]) | 4.200
- C-C: methyl radical ([CH3]) + O=[C]OC1CC(=O)NC1=O | 4.208
- C-H: [CH2]C(=O)OC1CC(=O)NC1=O + hydrogen atom ([H]) | 4.281
- C-O: acetyl radical (C[C]=O) + [O]C1CC(=O)NC1=O | 4.390
- N-H: CC(=O)OC1CC(=O)[N]C1=O + hydrogen atom ([H]) | 5.296

**CC(=O)OC(C#N)CN(C)C**

- C-C: CC(=O)O[CH]C#N + [CH2]N(C)C | 3.201
- C-O: CC([O])=O + CN(C)C[CH]C#N | 3.363
- C-N: C[N]CC(C#N)OC(C)=O + methyl radical ([CH3]) | 3.428
- C-N: [CH2]C(C#N)OC(C)=O + C[N]C | 3.540
- C-H: CC(=O)OC(C#N)[CH]N(C)C + hydrogen atom ([H]) | 3.944
- C-H: CC(=O)O[C](C#N)CN(C)C + hydrogen atom ([H]) | 3.955
- C-H: [CH2]N(C)CC(C#N)OC(C)=O + hydrogen atom ([H]) | 4.002
- C-O: acetyl radical (C[C]=O) + CN(C)CC([O])C#N | 4.138
- C-C: methyl radical ([CH3]) + CN(C)CC(C#N)O[C]=O | 4.217
- C-H: [CH2]C(=O)OC(C#N)CN(C)C + hydrogen atom ([H]) | 4.287
- C-C: CC(=O)O[CH]CN(C)C + [C]#N | 4.994

**C#Cc1cccc2ncc(CN)c(B(O)O)c12**

- C-N: C#Cc1cccc2ncc([CH2])c(B(O)O)c12 + amino radical ([NH2]) | 3.225
- C-H: C#Cc1cccc2ncc([CH]N)c(B(O)O)c12 + hydrogen atom ([H]) | 3.438
- C-C: C#Cc1cccc2nc[c]c(B(O)O)c12 + [CH2]N | 4.211
- N-H: C#Cc1cccc2ncc(C[NH])c(B(O)O)c12 + hydrogen atom ([H]) | 4.435
- C-H: C#Cc1cccc2n[c]c(CN)c(B(O)O)c12 + hydrogen atom ([H]) | 4.577
- C-H: C#Cc1c[c]cc2ncc(CN)c(B(O)O)c12 + hydrogen atom ([H]) | 4.905
- C-H: C#Cc1[c]ccc2ncc(CN)c(B(O)O)c12 + hydrogen atom ([H]) | 4.946
- C-H: C#Cc1cc[c]c2ncc(CN)c(B(O)O)c12 + hydrogen atom ([H]) | 4.989
- O-H: C#Cc1cccc2ncc(CN)c(B([O])O)c12 + hydrogen atom ([H]) | 5.007
- C-B: C#Cc1cccc2ncc(CN)[c]c12 + O[B]O | 5.020
- C-H: [C]#Cc1cccc2ncc(CN)c(B(O)O)c12 + hydrogen atom ([H]) | 5.594
- C-C: [C]#C + NCc1cnc2ccc[c]c2c1B(O)O | 5.858
- B-O: C#Cc1cccc2ncc(CN)c([B]O)c12 + hydroxyl radical ([OH]) | 6.454

**CC=CC(=O)CN(C)C**

- C-N: [CH2]C(=O)C=CC + C[N]C | 3.157
- C-C: CC=C[C]=O + [CH2]N(C)C | 3.209
- C-H: CC=CC(=O)[CH]N(C)C + hydrogen atom ([H]) | 3.321
- C-N: CC=CC(=O)C[N]C + methyl radical ([CH3]) | 3.433
- C-H: [CH2]C=CC(=O)CN(C)C + hydrogen atom ([H]) | 3.655
- C-H: [CH2]N(C)CC(=O)C=CC + hydrogen atom ([H]) | 4.030
- C-C: [CH]=CC + CN(C)C[C]=O | 4.141
- C-C: methyl radical ([CH3]) + [CH]=CC(=O)CN(C)C | 4.441
- C-H: C[C]=CC(=O)CN(C)C + hydrogen atom ([H]) | 4.668
- C-H: CC=[C]C(=O)CN(C)C + hydrogen atom ([H]) | 4.766